# Computed geometry (gas phase, Å, at the energy minimum)

38
C11H16FN5O4S
O -1.063 1.117 -3.827
N 3.503 -0.537 1.996
N 2.756 1.660 2.503
C 3.263 2.744 3.161
H -3.230 -0.494 -2.959
O -2.793 -0.075 0.246
C -3.707 -0.386 -0.823
H 0.151 -2.662 1.265
S 5.067 1.186 3.407
C 3.648 0.699 2.548
C -3.079 0.160 -2.105
H 4.257 -1.196 2.082
H -1.307 2.210 -2.233
H -4.670 0.065 -0.597
H -3.821 -1.469 -0.844
H -1.451 -2.145 0.701
C 0.418 -1.007 -1.011
C -1.735 0.658 -0.239
H 2.673 3.645 3.232
H -0.648 -1.228 -2.879
C 2.409 -1.088 1.292
F -2.045 1.999 -0.146
H -0.802 -1.488 2.203
N 1.348 -0.283 1.146
H -1.515 -1.851 -1.490
H 1.071 -0.225 -1.397
C 0.133 -0.690 0.453
O -0.629 0.525 0.556
C -0.864 -1.043 -1.827
H -0.167 1.100 -4.171
C -1.604 0.286 -1.723
O 2.515 -2.231 0.883
N 4.452 2.697 3.702
C -0.542 -1.826 1.203
H 1.389 0.661 1.515
H 0.951 -1.954 -1.059
N -0.852 1.323 -2.417
H -3.480 1.144 -2.347

Structure: C[C@@]1(NC(=O)Nc2ncns2)CC[C@@]2(NO)CCO[C@@]2(F)O1